**Conformers of CC(C)(C)c1ccc(C(C)(C)C)s1 (calculated, gas phase, atoms numbered as in the SMILES, hydrogens last, from a machine-learned potential, ±0.1 kcal/mol)**

| conformer | shape | relative energy (kcal/mol) |
| --- | --- | --- |
| 1 | C1-C2-C5-C6 120°; C7-C8-C9-C10 -1° | 0.00 |
| 2 | C1-C2-C5-C6 -125°; C7-C8-C9-C10 115° | 0.03 |